Molecules relaxed and distorted: calculated positions (Å); atoms in the order of the SMILES, hydrogens last

CO[C@](O)(CN)CC1CC1

150.6 kJ/mol higher:
atom x y z
C1 -0.479 -2.295 1.586
O2 0.639 -1.421 1.351
C3 0.442 -0.548 0.268
O4 0.203 -1.282 -0.965
C5 1.789 0.147 0.164
N6 2.734 -0.847 -0.274
C7 -0.738 0.496 0.538
C8 -0.739 1.568 -0.392
C9 -1.369 1.429 -1.815
C10 -2.049 2.186 -0.866
H11 -0.891 -2.808 0.720
H12 -1.292 -1.717 2.113
H13 -0.138 -3.064 2.350
H14 1.031 -1.707 -1.159
H15 2.071 0.649 1.116
H16 1.735 0.788 -0.666
H17 2.929 -1.531 0.559
H18 3.640 -0.453 -0.560
H19 -0.686 0.758 1.597
H20 -1.553 -0.110 0.385
H21 0.060 2.197 -0.303
H22 -1.565 0.502 -2.106
H23 -0.812 2.044 -2.508
H24 -2.999 1.636 -0.391
H25 -2.119 3.295 -0.887

Relaxed:
atom x y z
C1 -0.499 -2.278 1.638
O2 0.611 -1.439 1.374
C3 0.450 -0.553 0.271
O4 0.178 -1.264 -0.902
C5 1.813 0.116 0.153
N6 2.778 -0.909 -0.231
C7 -0.696 0.420 0.516
C8 -0.738 1.602 -0.416
C9 -1.271 1.430 -1.807
C10 -2.070 2.194 -0.787
H11 -0.849 -2.760 0.726
H12 -1.321 -1.725 2.096
H13 -0.153 -3.034 2.336
H14 1.037 -1.618 -1.177
H15 2.042 0.620 1.097
H16 1.767 0.858 -0.642
H17 2.957 -1.521 0.553
H18 3.654 -0.496 -0.515
H19 -0.628 0.761 1.551
H20 -1.629 -0.137 0.418
H21 0.066 2.318 -0.298
H22 -1.604 0.441 -2.077
H23 -0.806 1.988 -2.606
H24 -2.952 1.721 -0.382
H25 -2.137 3.266 -0.894

O[C@H]([SiH3])/C=C/Br

Relaxed:
atom x y z
O1 0.542 -1.509 0.587
C2 -0.459 -0.574 0.201
Si3 -0.546 -0.650 -1.693
C4 -0.177 0.824 0.658
C5 1.004 1.208 1.133
Br6 1.344 2.977 1.679
H7 0.586 -1.521 1.546
H8 -1.439 -0.872 0.594
H9 -1.545 0.340 -2.142
H10 -0.960 -1.998 -2.118
H11 0.779 -0.316 -2.241
H12 -0.984 1.541 0.567
H13 1.854 0.551 1.230

17.7 kJ/mol higher:
atom x y z
O1 0.537 -1.523 0.540
C2 -0.471 -0.602 0.194
Si3 -0.531 -0.670 -1.701
C4 -0.196 0.807 0.656
C5 0.991 1.221 1.125
Br6 1.328 2.957 1.683
H7 0.584 -1.470 1.553
H8 -1.436 -0.858 0.569
H9 -1.544 0.333 -2.118
H10 -0.945 -1.998 -2.108
H11 0.795 -0.336 -2.222
H12 -1.000 1.548 0.548
H13 1.867 0.517 1.236